Calculated positions (Å), relaxed molecules. Atoms in no particular order

Positions:
C1 0.295 -0.125 0.814
C2 -1.361 -1.284 2.287
H3 -1.454 -0.312 2.773
C4 2.361 -0.975 -0.239
H5 3.115 -0.936 -1.011
H6 -2.628 -2.626 1.167
C7 1.964 2.228 -2.839
H8 -0.046 0.828 1.208
C9 -2.695 -1.639 1.636
H10 -0.613 2.063 -0.838
H11 0.041 -2.200 0.842
C12 0.767 2.749 -2.479
H13 0.273 3.589 -2.932
H14 -1.139 -2.028 3.056
H15 2.682 2.483 -3.597
C16 0.307 1.952 -1.384
H17 2.437 -1.741 0.517
H18 -2.368 -0.534 0.084
C19 1.265 1.007 -1.164
H20 -3.481 -1.677 2.387
C21 -0.266 -1.250 1.270
O22 -3.099 -0.663 0.694
C23 1.360 -0.080 -0.203
O24 2.286 1.169 -2.052

Bonds of each atom but hydrogen, with their lengths:
C1: H8 1.086, C21 1.337, C23 1.473
C2: H3 1.091, C9 1.526, H14 1.093, C21 1.495
C4: H5 1.080, H17 1.079, C23 1.343
C7: C12 1.354, H15 1.075, O24 1.358
C9: C2 1.526, H6 1.095, H20 1.088, O22 1.415
C12: C7 1.354, H13 1.075, C16 1.430
C16: H10 1.076, C12 1.430, C19 1.364
C19: C16 1.364, C23 1.454, O24 1.363
C21: C1 1.337, C2 1.495, H11 1.086
O22: C9 1.415, H18 0.961
C23: C1 1.473, C4 1.343, C19 1.454
O24: C7 1.358, C19 1.363

Double bonds: C1=C21, C4=C23
Aromatic bonds: C7:C12, C7:O24, C12:C16, C16:C19, C19:O24

SMILES: C=C(/C=C/CCO)c1ccco1

Atoms in the order of the SMILES: C4, C23, C1, C21, C2, C9, O22, C19, C16, C12, C7, O24

Positions:
H1 1.068 0.344 1.806
C2 0.848 0.160 -0.081
H3 -3.731 -0.342 2.994
H4 -2.080 0.209 -0.072
C5 3.025 0.612 -1.447
C6 3.241 0.677 -2.864
C7 1.707 0.355 -1.283
H8 0.013 0.868 -0.140
H9 -3.006 -1.097 0.615
H10 -3.807 1.045 1.924
C11 -1.897 0.080 2.012
H12 1.701 0.405 -4.458
C13 0.314 -1.244 -0.001
C14 -0.934 -1.572 0.333
H15 4.166 0.867 -3.379
H16 -1.184 -2.623 0.417
O17 1.655 0.444 1.046
O18 1.081 0.252 -2.488
C19 2.037 0.453 -3.440
H20 1.041 -2.028 -0.177
C21 -3.178 0.534 2.652
O22 -0.820 0.278 2.532
C23 -2.034 -0.605 0.658
H24 -2.968 1.184 3.495
H25 3.739 0.742 -0.655

Bonds of each atom but hydrogen, with their lengths:
C2: C7 1.490, H8 1.096, C13 1.504, O17 1.415
C5: C6 1.435, C7 1.353, H25 1.074
C6: C5 1.435, H15 1.076, C19 1.353
C7: C2 1.490, C5 1.353, O18 1.362
C11: C21 1.502, O22 1.212, C23 1.524
C13: C2 1.504, C14 1.333, H20 1.084
C14: C13 1.333, H16 1.084, C23 1.500
O17: H1 0.965, C2 1.415
O18: C7 1.362, C19 1.364
C19: C6 1.353, H12 1.073, O18 1.364
C21: H3 1.091, H10 1.089, C11 1.502, H24 1.085
O22: C11 1.212
C23: H4 1.094, H9 1.090, C11 1.524, C14 1.500

Double bonds: C11=O22, C13=C14
Aromatic bonds: C5:C6, C5:C7, C6:C19, C7:O18, O18:C19

SMILES: CC(=O)C/C=C\[C@@H](O)c1ccco1

Atoms in the order of the SMILES: C21, C11, O22, C23, C14, C13, C2, O17, C7, C5, C6, C19, O18

Positions:
H1 4.482 1.436 0.039
H2 1.532 0.775 -1.953
H3 0.619 -0.445 -0.329
H4 -0.817 2.069 0.664
C5 1.242 1.996 0.351
C6 -0.461 -2.057 -2.080
H7 0.225 -1.341 1.902
O8 -0.809 0.295 -1.619
C9 0.003 1.490 0.262
H10 1.382 2.942 0.866
C11 -0.817 -0.814 -2.403
C12 3.621 2.029 0.342
H13 3.745 3.045 -0.056
F14 -3.947 -2.435 3.134
H15 -0.513 -2.815 -2.845
H16 -3.029 0.027 -0.505
H17 3.281 0.545 -1.838
C18 -1.301 -0.583 0.600
N19 2.409 1.394 -0.143
H20 -1.386 -2.467 3.439
C21 2.456 1.211 -1.590
C22 -3.081 -1.824 2.307
H23 -1.159 -0.561 -3.397
C24 -1.726 -1.915 2.576
H25 -0.147 -2.352 -1.091
H26 3.606 2.077 1.428
C27 -3.572 -1.135 1.215
H28 2.613 2.166 -2.108
C29 -0.308 0.135 -0.286
H30 -4.637 -1.094 1.043
C31 -0.840 -1.286 1.710
C32 -2.670 -0.510 0.361

Bonds of each atom but hydrogen, with their lengths:
C5: C9 1.341, H10 1.086, N19 1.403
C6: C11 1.333, H15 1.078, H25 1.079
O8: C11 1.358, C29 1.433
C9: H4 1.081, C5 1.341, C29 1.494
C11: C6 1.333, O8 1.358, H23 1.081
C12: H1 1.088, H13 1.098, N19 1.452, H26 1.087
F14: C22 1.344
C18: C29 1.512, C31 1.392, C32 1.392
N19: C5 1.403, C12 1.452, C21 1.459
C21: H2 1.084, H17 1.089, N19 1.459, H28 1.098
C22: F14 1.344, C24 1.384, C27 1.381
C24: H20 1.079, C22 1.384, C31 1.389
C27: C22 1.381, H30 1.080, C32 1.391
C29: H3 1.094, O8 1.433, C9 1.494, C18 1.512
C31: H7 1.084, C18 1.392, C24 1.389
C32: H16 1.080, C18 1.392, C27 1.391

Double bonds: C5=C9, C6=C11
Aromatic bonds: C18:C31, C18:C32, C22:C24, C22:C27, C24:C31, C27:C32

SMILES: C=CO[C@@H](/C=C\N(C)C)c1ccc(F)cc1

Atoms in the order of the SMILES: C6, C11, O8, C29, C9, C5, N19, C21, C12, C18, C31, C24, C22, F14, C27, C32

Positions:
C1 -1.553 -2.548 3.070
C2 -1.034 -2.560 1.779
H3 1.182 -2.716 0.019
H4 0.336 -0.336 -2.831
H5 1.212 4.503 -3.951
C6 0.673 -2.183 -0.770
H7 1.599 4.125 -2.261
H8 -0.019 3.784 -2.910
C9 -1.692 -0.276 1.500
C10 1.491 1.249 -2.103
C11 0.726 -0.672 -0.714
H12 0.725 -2.643 -1.745
H13 -1.499 -3.446 3.674
C14 1.044 3.794 -3.141
H15 -3.525 -0.702 5.088
H16 3.762 2.856 -2.846
H17 3.594 3.104 -4.595
H18 -3.005 -2.374 5.311
H19 1.226 -0.246 0.146
H20 3.900 1.484 -3.964
H21 -1.913 -1.050 5.701
C22 0.835 0.091 -1.964
C23 -2.147 -1.405 3.596
C24 -2.212 -0.268 2.787
H25 -1.310 -1.345 -1.193
H26 -1.746 0.616 0.890
C27 -1.094 -1.424 0.977
C28 -0.560 -1.418 -0.414
P29 1.569 2.117 -3.689
H30 -0.586 -3.464 1.389
H31 -2.673 0.632 3.171
H32 1.995 1.680 -1.239
C33 -2.680 -1.383 5.001
C34 3.381 2.422 -3.772

Bonds of each atom but hydrogen, with their lengths:
C1: C2 1.391, H13 1.084, C23 1.391
C2: C1 1.391, C27 1.392, H30 1.082
C6: H3 1.080, C11 1.513, H12 1.079, C28 1.494
C9: C24 1.388, H26 1.082, C27 1.396
C10: C22 1.338, P29 1.810, H32 1.089
C11: C6 1.513, H19 1.082, C22 1.469, C28 1.517
C14: H5 1.089, H7 1.092, H8 1.088, P29 1.841
C22: H4 1.088, C10 1.338, C11 1.469
C23: C1 1.391, C24 1.397, C33 1.503
C24: C9 1.388, C23 1.397, H31 1.082
C27: C2 1.392, C9 1.396, C28 1.490
C28: C6 1.494, C11 1.517, H25 1.084, C27 1.490
P29: C10 1.810, C14 1.841, C34 1.839
C33: H15 1.089, H18 1.088, H21 1.090, C23 1.503
C34: H16 1.091, H17 1.090, H20 1.089, P29 1.839

Double bond: C10=C22
Aromatic bonds: C1:C2, C1:C23, C2:C27, C9:C24, C9:C27, C23:C24

SMILES: Cc1ccc([C@@H]2C[C@H]2/C=C/P(C)C)cc1

Atoms in the order of the SMILES: C33, C23, C24, C9, C27, C28, C6, C11, C22, C10, P29, C14, C34, C2, C1